## Proton affinities, calculated (gas phase, 298.15 K, ±2 kJ/mol)

### NCNC(=O)c1cccc(C(F)(F)F)c1

ion formed                       atom  proton affinity (kJ/mol)
[NH3+]CNC(=O)c1cccc(C(F)(F)F)c1  N     917.1
NCNC(=[OH+])c1cccc(C(F)(F)F)c1   O     890.2

### NCNC(=O)c1cccc(C(N)=O)c1

ion formed                     atom  proton affinity (kJ/mol)
NC(=O)c1cccc(C(=O)NC[NH3+])c1  N     933.6
NCNC(=[OH+])c1cccc(C(N)=O)c1   O     908.9
NCNC(=O)c1cccc(C(N)=[OH+])c1   O     887.9